# Heats of reaction, computed (gas phase, 298.15 K, ±0.8 kcal/mol)

reaction	type	heat of reaction (kcal/mol)	Gibbs energy of reaction (kcal/mol)	log10 K
CC(=O)NCC(=O)CC(O)N(C)C + O (water) = CC(=O)O (acetic acid) + CN(C)C(O)CC(=O)CN	hydrolysis of the C(=O)-N bond	6.0	4.3	-3.1
CC(=O)NCC(=O)CC(O)N(C)C + ClCl (chlorine) = CC(=O)NCC(=O)CC(O)(Cl)N(C)C + Cl (hydrogen chloride)	chlorination of a saturated carbon	-35.9	-33.5	24.6
CC(=O)NCC(=O)CC(O)N(C)C + CN (methylamine) = CN=C(CNC(C)=O)CC(O)N(C)C + O (water)	imine formation with methylamine	0.2	1.7	-1.3